Calculated positions (Å), a relaxed molecule. Atoms in the order of the SMILES, hydrogens last

| atom | x (Å) | y (Å) | z (Å) |
| --- | --- | --- | --- |
| N1 | -4.01 | 0.70 | 0.57 |
| C2 | -2.89 | 0.41 | 0.62 |
| C3 | -1.46 | 0.04 | 0.64 |
| O4 | -1.28 | -1.11 | 1.41 |
| C5 | -0.99 | -0.20 | -0.81 |
| C6 | 0.47 | -0.47 | -0.88 |
| C7 | 1.21 | -1.61 | -0.85 |
| C8 | 2.58 | -1.20 | -0.89 |
| C9 | 2.57 | 0.15 | -0.94 |
| O10 | 1.29 | 0.62 | -0.93 |
| C11 | -0.65 | 1.18 | 1.27 |
| O12 | 0.09 | 0.99 | 2.20 |
| O13 | -0.85 | 2.35 | 0.67 |
| H14 | -0.63 | -0.90 | 2.09 |
| H15 | -1.54 | -1.06 | -1.17 |
| H16 | -1.24 | 0.66 | -1.42 |
| H17 | 0.82 | -2.61 | -0.80 |
| H18 | 3.45 | -1.83 | -0.89 |
| H19 | 3.34 | 0.90 | -0.98 |
| H20 | -0.28 | 3.00 | 1.10 |

Bonds of each atom but hydrogen, with their lengths:
N1: C2 1.16
C2: N1 1.16, C3 1.48
C3: C2 1.48, O4 1.40, C5 1.54, C11 1.53
O4: C3 1.40, H14 0.96
C5: C3 1.54, C6 1.49, H15 1.08, H16 1.08
C6: C5 1.49, C7 1.36, O10 1.36
C7: C6 1.36, C8 1.43, H17 1.07
C8: C7 1.43, C9 1.35, H18 1.07
C9: C8 1.35, O10 1.36, H19 1.08
O10: C6 1.36, C9 1.36
C11: C3 1.53, O12 1.20, O13 1.33
O12: C11 1.20
O13: C11 1.33, H20 0.97

Double bond: C11=O12
Triple bond: N1#C2
Aromatic bonds: C6:C7, C6:O10, C7:C8, C8:C9, C9:O10

SMILES: N#C[C@@](O)(Cc1ccco1)C(=O)O